**Computed vibrations (gas phase, harmonic)**

C[C@H]1[C@H](C#N)[C@H]2S[C@H](C)CC[C@@H]12, C10H15NS:

Harmonic vibrations (cm^-1): 60, 90, 104, 174, 179, 220, 231, 247, 257, 292, 322, 360, 401, 427, 455, 492, 523, 596, 622, 663, 787, 807, 848, 886, 918, 933, 958, 988, 1008, 1033, 1059, 1071, 1082, 1121, 1122, 1146, 1154, 1191, 1200, 1216, 1251, 1255, 1278, 1301, 1307, 1337, 1350, 1359, 1391, 1404, 1409, 1414, 1425, 1482, 1496, 1498, 1504, 1506, 1509, 2285, 3020, 3026, 3028, 3036, 3040, 3062, 3070, 3072, 3080, 3086, 3095, 3113, 3115, 3122, 3123
Zero-point energy: 610.6 kJ/mol
Entropy at 298.15 K (vibrations below 60 cm^-1 counted as 60): 449.5 J/(mol K)
Rotational constants (GHz): 1.278, 0.616, 0.460

C[C@H]1[C@H](C#N)[C@H]2S[C@@H](C)CC[C@@H]12, C10H15NS:

Harmonic vibrations (cm^-1): 61, 89, 103, 166, 172, 196, 234, 249, 272, 291, 334, 339, 401, 405, 452, 511, 522, 589, 632, 658, 794, 817, 840, 880, 916, 931, 970, 986, 1010, 1033, 1059, 1066, 1090, 1115, 1139, 1144, 1158, 1175, 1200, 1228, 1259, 1262, 1280, 1296, 1302, 1331, 1340, 1357, 1382, 1402, 1407, 1415, 1422, 1484, 1497, 1500, 1504, 1506, 1507, 2286, 3023, 3035, 3037, 3038, 3046, 3061, 3071, 3073, 3080, 3090, 3096, 3109, 3113, 3120, 3127
Zero-point energy: 610.6 kJ/mol
Entropy at 298.15 K (vibrations below 60 cm^-1 counted as 60): 451.0 J/(mol K)
Rotational constants (GHz): 1.412, 0.583, 0.441

C[C@H]1CC[C@H]2[C@@H](C[C@@H](Cn3cnnn3)NO)CC[C@@H]2S1, C13H23N5OS:

Harmonic vibrations (cm^-1): 28, 30, 43, 59, 67, 86, 108, 120, 153, 167, 203, 218, 249, 259, 274, 298, 317, 324, 339, 354, 364, 368, 385, 436, 490, 501, 537, 589, 614, 657, 677, 697, 730, 753, 781, 821, 828, 847, 860, 869, 877, 903, 914, 928, 954, 969, 982, 990, 1002, 1014, 1021, 1037, 1048, 1069, 1092, 1097, 1108, 1116, 1121, 1142, 1154, 1172, 1174, 1197, 1200, 1204, 1226, 1237, 1260, 1273, 1278, 1285, 1302, 1311, 1318, 1322, 1332, 1338, 1342, 1348, 1357, 1368, 1382, 1383, 1387, 1406, 1413, 1415, 1418, 1464, 1480, 1482, 1488, 1494, 1496, 1500, 1503, 1517, 1518, 1528, 2985, 3021, 3022, 3028, 3034, 3044, 3049, 3056, 3057, 3060, 3069, 3075, 3077, 3089, 3091, 3096, 3104, 3114, 3130, 3152, 3293, 3462, 3821
Zero-point energy: 975.5 kJ/mol
Entropy at 298.15 K (vibrations below 60 cm^-1 counted as 60): 595.3 J/(mol K)
Rotational constants (GHz): 0.539, 0.181, 0.171

C[C@H]1CC[C@@H]2[C@H](C[C@H](Cn3cnnn3)NO)CC[C@@H]2S1, C13H23N5OS:

Harmonic vibrations (cm^-1): 21, 29, 49, 66, 73, 93, 108, 126, 140, 167, 190, 220, 232, 244, 258, 282, 297, 312, 327, 341, 372, 380, 410, 439, 468, 526, 556, 575, 583, 666, 672, 677, 727, 758, 788, 816, 832, 846, 861, 862, 888, 919, 926, 934, 961, 967, 982, 986, 1008, 1022, 1047, 1050, 1054, 1063, 1082, 1098, 1106, 1121, 1125, 1134, 1156, 1169, 1182, 1198, 1202, 1225, 1231, 1247, 1256, 1271, 1281, 1286, 1296, 1304, 1306, 1314, 1326, 1329, 1338, 1344, 1352, 1362, 1373, 1382, 1394, 1405, 1411, 1413, 1418, 1461, 1480, 1490, 1492, 1498, 1499, 1501, 1506, 1516, 1522, 1529, 3007, 3015, 3017, 3024, 3024, 3035, 3037, 3042, 3051, 3062, 3066, 3068, 3078, 3084, 3088, 3093, 3113, 3118, 3120, 3144, 3286, 3456, 3840
Zero-point energy: 974.9 kJ/mol
Entropy at 298.15 K (vibrations below 60 cm^-1 counted as 60): 597.4 J/(mol K)
Rotational constants (GHz): 0.579, 0.152, 0.140

C[C@H]1CC[C@@H]2[C@H](C[C@@H](Cn3cnnn3)NO)CC[C@H]2S1, C13H23N5OS:

Harmonic vibrations (cm^-1): 18, 31, 36, 58, 71, 88, 106, 135, 152, 173, 193, 221, 232, 244, 285, 296, 308, 321, 327, 335, 361, 380, 403, 411, 464, 516, 543, 559, 572, 646, 674, 676, 728, 759, 796, 826, 837, 859, 861, 870, 903, 920, 928, 936, 952, 970, 985, 990, 998, 1035, 1037, 1046, 1057, 1069, 1088, 1092, 1116, 1125, 1133, 1138, 1152, 1176, 1185, 1188, 1202, 1206, 1229, 1234, 1253, 1279, 1281, 1290, 1295, 1300, 1312, 1326, 1331, 1333, 1340, 1343, 1348, 1373, 1376, 1382, 1392, 1402, 1406, 1414, 1416, 1462, 1480, 1492, 1495, 1496, 1499, 1502, 1506, 1511, 1520, 1529, 2996, 3008, 3014, 3018, 3022, 3025, 3035, 3043, 3049, 3053, 3060, 3070, 3078, 3090, 3101, 3105, 3112, 3116, 3122, 3146, 3285, 3454, 3840
Zero-point energy: 974.9 kJ/mol
Entropy at 298.15 K (vibrations below 60 cm^-1 counted as 60): 596.7 J/(mol K)
Rotational constants (GHz): 0.609, 0.161, 0.136

C[C@H]1CC[C@@H]2[C@H](C[C@@H](Cn3cnnn3)NO)CC[C@@H]2S1, C13H23N5OS:

Harmonic vibrations (cm^-1): 13, 37, 46, 57, 75, 94, 99, 139, 155, 182, 196, 210, 232, 244, 252, 272, 297, 316, 327, 338, 352, 375, 407, 433, 470, 535, 557, 577, 587, 653, 669, 674, 728, 764, 785, 813, 834, 836, 861, 865, 905, 916, 933, 944, 959, 962, 982, 987, 1001, 1019, 1043, 1048, 1053, 1063, 1086, 1097, 1100, 1120, 1124, 1134, 1149, 1169, 1176, 1196, 1207, 1225, 1229, 1253, 1259, 1271, 1278, 1284, 1291, 1300, 1305, 1314, 1329, 1334, 1337, 1348, 1360, 1365, 1368, 1382, 1393, 1403, 1412, 1414, 1418, 1461, 1479, 1481, 1489, 1491, 1497, 1499, 1505, 1516, 1520, 1529, 3001, 3012, 3015, 3016, 3025, 3034, 3040, 3044, 3052, 3065, 3066, 3068, 3079, 3086, 3088, 3092, 3112, 3117, 3119, 3146, 3289, 3450, 3838
Zero-point energy: 974.5 kJ/mol
Entropy at 298.15 K (vibrations below 60 cm^-1 counted as 60): 597.0 J/(mol K)
Rotational constants (GHz): 0.554, 0.157, 0.154